# Calculated bond strengths (gas phase, 298.15 K, ±2 kJ/mol)

## C#Cc1cccc2ccc(S)cc12

bond,radicals formed,bond dissociation enthalpy (kJ/mol)
S-H,C#Cc1cccc2ccc([S])cc12 + [H],334
C-S,C#Cc1cccc2cc[c]cc12 + [SH],368
C-H,C#Cc1cccc2c[c]c(S)cc12 + [H],473
C-H,C#Cc1c[c]cc2ccc(S)cc12 + [H],473
C-H,C#Cc1cccc2[c]cc(S)cc12 + [H],473
C-H,C#Cc1cc[c]c2ccc(S)cc12 + [H],473
C-H,C#Cc1cccc2ccc(S)[c]c12 + [H],476
C-H,C#Cc1[c]ccc2ccc(S)cc12 + [H],476
C-H,[C]#Cc1cccc2ccc(S)cc12 + [H],536
C-C,[C]#C + Sc1ccc2ccc[c]c2c1,588

## C#Cc1cccc2ccc(SC)cc12

bond,radicals formed,bond dissociation enthalpy (kJ/mol)
C-S,C#Cc1cccc2ccc([S])cc12 + [CH3],284
C-S,C#Cc1cccc2cc[c]cc12 + C[S],367
C-H,C#Cc1cccc2ccc(S[CH2])cc12 + [H],395
C-H,C#Cc1cccc2[c]cc(SC)cc12 + [H],474
C-H,C#Cc1c[c]cc2ccc(SC)cc12 + [H],474
C-H,C#Cc1cc[c]c2ccc(SC)cc12 + [H],474
C-H,C#Cc1cccc2ccc(SC)[c]c12 + [H],474
C-H,C#Cc1cccc2c[c]c(SC)cc12 + [H],475
C-H,C#Cc1[c]ccc2ccc(SC)cc12 + [H],476
C-H,[C]#Cc1cccc2ccc(SC)cc12 + [H],534
C-C,[C]#C + CSc1ccc2ccc[c]c2c1,590

## C#Cc1cccc2ccc([N+](=O)[O-])cc12

bond,radicals formed,bond dissociation enthalpy (kJ/mol)
C-N,C#Cc1cccc2cc[c]cc12 + O=[N+][O-],307
C-H,C#Cc1c[c]cc2ccc([N+](=O)[O-])cc12 + [H],474
C-H,C#Cc1cc[c]c2ccc([N+](=O)[O-])cc12 + [H],476
C-H,C#Cc1cccc2[c]cc([N+](=O)[O-])cc12 + [H],476
C-H,C#Cc1[c]ccc2ccc([N+](=O)[O-])cc12 + [H],478
C-H,C#Cc1cccc2c[c]c([N+](=O)[O-])cc12 + [H],484
C-H,C#Cc1cccc2ccc([N+](=O)[O-])[c]c12 + [H],488
C-H,[C]#Cc1cccc2ccc([N+](=O)[O-])cc12 + [H],548
C-C,[C]#C + O=[N+]([O-])c1ccc2ccc[c]c2c1,589

## C=Cc1ccc2cccc(-c3ccccc3)c2c1

bond,radicals formed,bond dissociation enthalpy (kJ/mol)
C-H,C=[C]c1ccc2cccc(-c3ccccc3)c2c1 + [H],429
C-H,[CH]=Cc1ccc2cccc(-c3ccccc3)c2c1 + [H],468
C-H,C=Cc1[c]c2c(-c3ccccc3)cccc2cc1 + [H],469
C-H,C=Cc1[c]cc2cccc(-c3ccccc3)c2c1 + [H],470
C-H,C=Cc1ccc2cccc(-c3c[c]ccc3)c2c1 + [H],471
C-H,C=Cc1ccc2cccc(-c3[c]cccc3)c2c1 + [H],471
C-H,C=Cc1ccc2c[c]cc(-c3ccccc3)c2c1 + [H],472
C-H,C=Cc1ccc2cccc(-c3cc[c]cc3)c2c1 + [H],472
C-H,C=Cc1c[c]c2cccc(-c3ccccc3)c2c1 + [H],472
C-H,C=Cc1ccc2cc[c]c(-c3ccccc3)c2c1 + [H],473
C-H,C=Cc1ccc2[c]ccc(-c3ccccc3)c2c1 + [H],474
C-C,[CH]=C + [c]1ccc2cccc(-c3ccccc3)c2c1,488
C-C,C=Cc1ccc2ccc[c]c2c1 + [c]1ccccc1,491